Molecules relaxed and distorted, computed positions (Å). Atoms in the order of the SMILES, hydrogens last

## O=C(O)/C=C\C(=O)CCc1ccccc1

Relaxed:
27
positions
O -2.297 1.149 -3.897
C -2.337 0.783 -2.748
O -3.212 -0.120 -2.332
C -1.354 1.379 -1.784
C -1.109 1.186 -0.476
C -1.774 0.280 0.490
O -2.696 -0.468 0.194
C -1.236 0.266 1.898
C -0.221 -0.882 2.059
C 0.944 -0.742 1.117
C 0.985 -1.460 -0.078
C 2.022 -1.270 -0.986
C 3.034 -0.359 -0.706
C 3.008 0.356 0.487
C 1.970 0.164 1.391
H -3.093 -0.308 -1.374
H -0.730 2.100 -2.295
H -0.297 1.763 -0.052
H -2.075 0.109 2.574
H -0.757 1.216 2.132
H -0.735 -1.826 1.878
H 0.127 -0.888 3.092
H 0.197 -2.167 -0.301
H 2.038 -1.831 -1.909
H 3.839 -0.210 -1.411
H 3.798 1.058 0.714
H 1.957 0.721 2.320

16.3 kcal/mol higher:
27
positions
O -2.297 1.105 -3.905
C -2.326 0.824 -2.735
O -3.233 -0.145 -2.317
C -1.370 1.363 -1.809
C -1.108 1.178 -0.481
C -1.795 0.256 0.510
O -2.688 -0.456 0.214
C -1.249 0.279 1.917
C -0.221 -0.920 2.071
C 0.960 -0.743 1.083
C 0.988 -1.460 -0.096
C 2.002 -1.250 -0.977
C 3.028 -0.336 -0.703
C 3.055 0.394 0.490
C 1.963 0.158 1.398
H -3.107 -0.285 -1.373
H -0.728 2.115 -2.293
H -0.259 1.743 -0.070
H -2.037 0.128 2.573
H -0.793 1.246 2.115
H -0.729 -1.796 1.870
H 0.143 -0.873 3.085
H 0.186 -2.179 -0.295
H 2.031 -1.822 -1.943
H 3.835 -0.207 -1.376
H 3.795 1.046 0.695
H 1.937 0.716 2.317

## CN(/C=C\[C@H]1CO1)Cc1ccc(N)cc1

Relaxed:
31
positions
C 1.499 1.308 0.565
N 1.108 0.138 1.318
C 0.104 0.173 2.250
C -0.698 1.182 2.653
C -0.806 2.539 2.087
C -1.551 3.586 2.782
O -0.124 3.618 2.781
C 1.443 -1.135 0.712
C 0.735 -1.400 -0.598
C 1.436 -1.852 -1.711
C 0.791 -2.114 -2.914
C -0.584 -1.919 -3.032
N -1.231 -2.116 -4.255
C -1.292 -1.449 -1.922
C -0.639 -1.197 -0.724
H 0.833 1.513 -0.279
H 1.526 2.175 1.220
H 2.500 1.141 0.167
H -0.008 -0.777 2.761
H -1.314 0.968 3.515
H -0.730 2.637 1.012
H -2.029 4.376 2.216
H -2.000 3.353 3.741
H 2.522 -1.168 0.541
H 1.205 -1.916 1.435
H 2.506 -2.003 -1.643
H 1.357 -2.459 -3.769
H -2.216 -2.307 -4.173
H -0.780 -2.784 -4.857
H -2.358 -1.279 -2.003
H -1.207 -0.828 0.121

142.9 kcal/mol higher:
31
positions
C 1.511 1.303 0.535
N 1.223 0.195 1.361
C 0.143 0.080 2.237
C -0.764 1.226 2.644
C -0.782 2.454 2.095
C -1.540 3.513 2.836
O -0.043 3.566 2.814
C 1.460 -1.189 0.655
C 0.820 -1.280 -0.450
C 1.433 -1.753 -1.706
C 0.789 -2.153 -2.840
C -0.586 -2.004 -2.894
N -1.241 -2.113 -4.339
C -1.134 -1.483 -1.879
C -0.640 -1.183 -0.642
H 0.903 1.482 -0.353
H 1.549 2.018 1.187
H 2.506 1.191 0.134
H -0.096 -0.793 2.776
H -1.246 0.971 3.451
H -0.748 2.790 1.010
H -2.149 4.358 2.131
H -1.999 3.263 3.707
H 2.621 -1.150 0.494
H 1.272 -1.945 1.363
H 2.482 -2.067 -1.678
H 1.300 -2.524 -3.718
H -2.313 -2.177 -4.196
H -0.662 -2.765 -4.784
H -2.385 -1.242 -1.987
H -1.262 -0.829 0.095

## C[C@@H]1C=C[C@H](c2cccs2)C=C1

60.8 kcal/mol higher:
24
positions
C -0.336 1.628 -2.782
C -1.066 0.411 -2.200
C -1.764 0.775 -0.927
C -1.379 0.087 -0.017
C -0.551 -0.929 0.449
C 0.463 -0.579 1.506
C 0.674 -1.193 2.709
C 1.719 -0.595 3.467
C 2.283 0.466 2.821
S 1.551 0.741 1.297
C 0.119 -1.324 -0.838
C -0.115 -0.730 -2.008
H 0.431 1.971 -2.088
H -1.033 2.449 -2.959
H 0.143 1.377 -3.728
H -1.823 0.108 -2.933
H -2.483 1.585 -0.982
H -2.064 0.527 1.133
H -1.087 -1.800 0.845
H 0.096 -2.045 3.036
H 2.034 -0.937 4.441
H 3.086 1.098 3.157
H 0.842 -2.129 -0.774
H 0.422 -1.066 -2.889

Relaxed:
24
positions
C -0.336 1.628 -2.782
C -1.066 0.411 -2.200
C -1.764 0.775 -0.927
C -1.537 0.189 0.248
C -0.551 -0.929 0.449
C 0.463 -0.579 1.506
C 0.674 -1.193 2.709
C 1.719 -0.595 3.467
C 2.283 0.466 2.821
S 1.551 0.741 1.297
C 0.119 -1.324 -0.838
C -0.115 -0.730 -2.008
H 0.431 1.971 -2.088
H -1.033 2.449 -2.959
H 0.143 1.377 -3.728
H -1.823 0.108 -2.933
H -2.483 1.585 -0.982
H -2.064 0.527 1.133
H -1.087 -1.800 0.845
H 0.096 -2.045 3.036
H 2.034 -0.937 4.441
H 3.086 1.098 3.157
H 0.842 -2.129 -0.774
H 0.422 -1.066 -2.889

## C=C/C=C/OCC(C)C

39.4 kcal/mol higher:
23
positions
C -2.277 -2.021 -3.391
C -2.208 -2.100 -2.062
C -1.206 -1.208 -1.301
C -1.153 -1.483 0.063
O -0.322 -0.771 0.972
C 0.567 0.160 0.264
C 1.465 0.851 1.459
C 2.445 1.769 0.844
C 0.477 1.551 2.354
H -2.918 -2.561 -3.901
H -1.658 -1.275 -3.912
H -2.758 -2.767 -1.429
H -0.601 -0.561 -1.850
H -1.729 -2.104 0.541
H -0.046 1.027 -0.136
H 1.291 -0.303 -0.365
H 1.926 0.063 1.957
H 1.909 2.551 0.329
H 3.015 2.326 1.643
H 3.054 1.239 0.186
H -0.085 2.411 1.977
H -0.222 0.901 2.824
H 1.093 2.054 3.236

Relaxed:
23
positions
C -2.250 -1.973 -3.401
C -2.119 -2.052 -2.071
C -1.188 -1.260 -1.291
C -1.114 -1.399 0.043
O -0.310 -0.740 0.902
C 0.569 0.220 0.333
C 1.375 0.858 1.444
C 2.401 1.806 0.837
C 0.470 1.584 2.429
H -2.960 -2.589 -3.931
H -1.645 -1.291 -3.983
H -2.743 -2.749 -1.520
H -0.559 -0.557 -1.819
H -1.743 -2.105 0.569
H -0.018 0.980 -0.196
H 1.223 -0.274 -0.391
H 1.900 0.057 1.969
H 1.906 2.609 0.287
H 3.008 2.264 1.617
H 3.070 1.288 0.150
H -0.076 2.382 1.922
H -0.255 0.905 2.872
H 1.055 2.036 3.230

## CC(=O)N[C@@H]1C=C[C@@H](F)C=C1

76.6 kcal/mol higher:
21
positions
C 2.630 1.584 1.868
C 1.997 1.046 0.562
O 2.822 0.813 -0.197
N 0.638 0.836 0.449
C 0.129 0.166 -0.658
C -1.401 0.852 -0.798
C -2.427 -0.096 -1.004
C -2.363 -1.474 -0.648
F -2.899 -2.086 -1.785
C -0.880 -2.109 -0.637
C 0.183 -1.254 -0.505
H 3.353 2.263 1.697
H 1.835 1.806 2.654
H 3.100 0.715 2.436
H 0.207 0.764 1.326
H 0.669 0.497 -1.498
H -1.482 1.800 -0.976
H -3.238 0.416 -1.185
H -2.899 -1.964 0.122
H -0.818 -3.160 -0.446
H 1.122 -1.723 -0.542

Relaxed:
21
positions
C 2.577 1.527 1.884
C 2.049 1.041 0.557
O 2.774 0.867 -0.406
N 0.706 0.813 0.507
C 0.088 0.201 -0.663
C -1.293 0.742 -0.844
C -2.383 -0.024 -0.882
C -2.341 -1.507 -0.729
F -2.965 -2.088 -1.844
C -0.964 -2.062 -0.609
C 0.126 -1.296 -0.574
H 3.258 2.353 1.702
H 1.791 1.844 2.565
H 3.145 0.720 2.345
H 0.180 0.821 1.364
H 0.715 0.511 -1.502
H -1.378 1.816 -0.948
H -3.361 0.414 -1.031
H -2.948 -1.815 0.126
H -0.884 -3.139 -0.547
H 1.109 -1.737 -0.475

## CC(=O)N(C)CC(N)=O

8.6 kcal/mol higher:
19
positions
C -1.350 0.476 -2.000
C -0.977 -0.278 -0.740
O -1.865 -0.794 -0.017
N 0.346 -0.314 -0.402
C 1.375 0.489 -0.986
C 0.691 -1.024 0.821
C 0.584 -0.129 2.050
N -0.633 0.069 2.467
O 1.597 0.389 2.584
H -2.402 0.199 -2.213
H -1.210 1.550 -1.893
H -0.711 0.126 -2.876
H 1.840 1.119 -0.313
H 1.018 1.016 -1.865
H 2.164 -0.218 -1.343
H 0.035 -1.860 0.930
H 1.753 -1.351 0.759
H -1.430 -0.250 1.874
H -0.841 0.769 3.181

Relaxed:
19
positions
C -1.338 0.441 -2.019
C -0.970 -0.271 -0.740
O -1.834 -0.799 -0.043
N 0.339 -0.316 -0.388
C 1.398 0.459 -1.005
C 0.700 -1.025 0.830
C 0.592 -0.111 2.045
N -0.677 0.089 2.467
O 1.573 0.397 2.558
H -2.383 0.234 -2.215
H -1.205 1.516 -1.910
H -0.733 0.106 -2.859
H 1.832 1.143 -0.275
H 1.016 1.036 -1.839
H 2.186 -0.203 -1.368
H 0.045 -1.886 0.936
H 1.735 -1.347 0.749
H -1.440 -0.241 1.895
H -0.834 0.777 3.182